# Conformers, computed (gas phase, atoms numbered as in the SMILES, hydrogens last, machine-learned potential, ±0.1 kcal/mol)

## NC(=O)c1cccc(/C=C\Cc2ccccc2)c1

conformer: shape | relative energy (kcal/mol)
1: H19-N1-C2-O3 -5°; N1-C2-C4-C5 -169°; C7-C8-C9-C10 139°; C9-C10-C11-C12 95°; C10-C11-C12-C13 -166° | 0.00
2: H19-N1-C2-O3 -161°; N1-C2-C4-C5 23°; C7-C8-C9-C10 140°; C9-C10-C11-C12 110°; C10-C11-C12-C13 61° | 1.21
3: H19-N1-C2-O3 -161°; N1-C2-C4-C5 21°; C7-C8-C9-C10 138°; C9-C10-C11-C12 113°; C10-C11-C12-C13 63° | 1.22
4: H19-N1-C2-O3 10°; N1-C2-C4-C5 153°; C7-C8-C9-C10 -77°; C9-C10-C11-C12 -57°; C10-C11-C12-C13 125° | 2.07

## NC/C=C/c1cccc(C(N)=O)c1

1: H14-N1-C2-C3 -66°; N1-C2-C3-C4 124°; C3-C4-C5-C6 -12°; C8-C9-C10-N11 20°; C9-C10-N11-H23 172° | 0.00
2: H14-N1-C2-C3 -176°; N1-C2-C3-C4 -123°; C3-C4-C5-C6 -12°; C8-C9-C10-N11 20°; C9-C10-N11-H23 171° | 0.01
3: H14-N1-C2-C3 63°; N1-C2-C3-C4 116°; C3-C4-C5-C6 -169°; C8-C9-C10-N11 -17°; C9-C10-N11-H23 -21° | 0.06
4: H14-N1-C2-C3 -67°; N1-C2-C3-C4 125°; C3-C4-C5-C6 172°; C8-C9-C10-N11 -161°; C9-C10-N11-H23 22° | 0.09
5: H14-N1-C2-C3 -174°; N1-C2-C3-C4 -123°; C3-C4-C5-C6 171°; C8-C9-C10-N11 159°; C9-C10-N11-H23 -172° | 0.10

## NC/C=C/c1cccc(C2CC2)c1

1: H14-N1-C2-C3 64°; N1-C2-C3-C4 116°; C3-C4-C5-C6 -171°; C8-C9-C10-C11 36° | 0.00
2: H14-N1-C2-C3 -59°; N1-C2-C3-C4 -1°; C3-C4-C5-C6 -170°; C8-C9-C10-C11 -34° | 0.07
3: H14-N1-C2-C3 177°; N1-C2-C3-C4 125°; C3-C4-C5-C6 174°; C8-C9-C10-C11 -135° | 0.81
4: H14-N1-C2-C3 -65°; N1-C2-C3-C4 124°; C3-C4-C5-C6 -8°; C8-C9-C10-C11 -59° | 0.88
5: H14-N1-C2-C3 177°; N1-C2-C3-C4 124°; C3-C4-C5-C6 -5°; C8-C9-C10-C11 52° | 0.88

## NC/C=C\c1cccc(C2CC2)c1

1: H14-N1-C2-C3 -176°; N1-C2-C3-C4 -140°; C3-C4-C5-C6 143°; C8-C9-C10-C11 34° | 0.00
2: H14-N1-C2-C3 176°; N1-C2-C3-C4 142°; C3-C4-C5-C6 -144°; C8-C9-C10-C11 68° | 0.83
3: H14-N1-C2-C3 -176°; N1-C2-C3-C4 -143°; C3-C4-C5-C6 144°; C8-C9-C10-C11 -26° | 0.98
4: H14-N1-C2-C3 -66°; N1-C2-C3-C4 142°; C3-C4-C5-C6 38°; C8-C9-C10-C11 132° | 0.98
5: H14-N1-C2-C3 -176°; N1-C2-C3-C4 -123°; C3-C4-C5-C6 -91°; C8-C9-C10-C11 -146° | 1.63

## NC/C=C/c1cccc(F)c1

1: H12-N1-C2-C3 -64°; N1-C2-C3-C4 -116°; C3-C4-C5-C6 174° | 0.00
2: H12-N1-C2-C3 -176°; N1-C2-C3-C4 -125°; C3-C4-C5-C6 8° | 0.01
3: H12-N1-C2-C3 -59°; N1-C2-C3-C4 0°; C3-C4-C5-C6 172° | 0.04
4: H12-N1-C2-C3 174°; N1-C2-C3-C4 -7°; C3-C4-C5-C6 167° | 0.11
5: H12-N1-C2-C3 176°; N1-C2-C3-C4 121°; C3-C4-C5-C6 168° | 1.57

## NC/C=C\c1cccc(O)c1

1: H12-N1-C2-C3 165°; N1-C2-C3-C4 92°; C3-C4-C5-C6 146°; C8-C9-O10-H21 179° | 0.00
2: H12-N1-C2-C3 -176°; N1-C2-C3-C4 -143°; C3-C4-C5-C6 144°; C8-C9-O10-H21 1° | 0.58
3: H12-N1-C2-C3 -52°; N1-C2-C3-C4 -94°; C3-C4-C5-C6 36°; C8-C9-O10-H21 -1° | 0.91
4: H12-N1-C2-C3 169°; N1-C2-C3-C4 94°; C3-C4-C5-C6 -36°; C8-C9-O10-H21 180° | 0.92
5: H12-N1-C2-C3 63°; N1-C2-C3-C4 108°; C3-C4-C5-C6 -41°; C8-C9-O10-H21 180° | 1.17